Fish cut from zinc oxide, Zn11O11, heated, 1.5 ps at each temperature, computed

temperature (K)  bonds left from before heating  pieces  outcome
300              97%                             1       bends but holds
700              97%                             1       bends but holds
1100             73%                             1       rearranges
1600             60%                             1       loses its order
2200             57%                             1       loses its order

Relaxed (Å):
Zn -6.48 1.07 0.08
O -5.37 0.27 -1.08
Zn -3.90 -0.61 -0.76
O -2.42 -1.54 -0.54
Zn -1.57 -2.30 1.04
Zn -0.53 -1.19 -0.94
O -1.25 -1.10 2.44
O -0.06 0.56 -0.39
Zn -0.32 0.41 1.51
Zn 0.52 -1.44 3.07
O -0.03 -2.75 -0.00
O 2.03 -2.25 2.33
O 1.14 0.44 2.69
Zn 1.79 -3.03 0.55
Zn 1.59 1.24 -0.86
Zn 2.55 -0.46 1.77
O 3.25 -3.30 -0.53
O 3.14 -0.07 0.04
O 2.85 2.19 -1.74
Zn 4.19 1.08 -1.32
O 5.32 -0.38 -1.15
Zn 4.07 -1.74 -0.68


Heart cut from different solids and heated, 1.5 ps at each temperature

| cut from | atoms | 300 K | 700 K | 1100 K | 1600 K | 2200 K |
| --- | --- | --- | --- | --- | --- | --- |
| silver | Ag34 | bends but holds | bends but holds | bends but holds | loses its order and draws into a ball | loses its order and draws into a ball |
| germanium | Ge28H36 | holds its shape | bends but holds | holds its shape | holds its shape | holds its shape |
| germanium | Ge26H32 | holds its shape | holds its shape | holds its shape | holds its shape | holds its shape |
| copper | Cu34 | bends but holds | bends but holds | bends but holds | rearranges | loses its order |
| silicon | H42Si42 | holds its shape | holds its shape | holds its shape | holds its shape | holds its shape |
| magnesium oxide | Mg17O17 | bends but holds | bends but holds | rearranges | rearranges | rearranges |
| gold | Au34 | loses its shape without heat | loses its shape without heat | loses its shape without heat | loses its shape without heat | loses its shape without heat |
| silicon | H40Si37 | holds its shape | holds its shape | holds its shape | holds its shape | holds its shape |
| table salt | Na17Cl17 | bends but holds | bends but holds | bends but holds | loses its order | loses its order |
| silicon carbide | C15H34Si14 | holds its shape | holds its shape | holds its shape | holds its shape | bends but holds |
| gold | Au36 | bends but holds | bends but holds | bends but holds | bends but holds | loses its order |
| table salt | Na17Cl17 | loses its shape without heat | loses its shape without heat | loses its shape without heat | loses its shape without heat | loses its shape without heat |
| silicon | H42Si38 | holds its shape | holds its shape | holds its shape | holds its shape | holds its shape |
| gold | Au40 | loses its shape without heat | loses its shape without heat | loses its shape without heat | loses its shape without heat | loses its shape without heat |
| magnesium oxide | Mg18O18 | bends but holds | holds its shape | bends but holds | rearranges | rearranges |
| germanium | Ge40H42 | holds its shape | holds its shape | holds its shape | holds its shape | holds its shape |
| silicon carbide | C15H36Si18 | holds its shape | holds its shape | holds its shape | holds its shape | holds its shape |
| germanium | Ge33H36 | holds its shape | holds its shape | holds its shape | holds its shape | loses a piece |
| potassium bromide | K15Br15 | bends but holds | bends but holds | rearranges | rearranges | loses its order and draws into a ball |
| gold | Au36 | loses its shape without heat | loses its shape without heat | loses its shape without heat | loses its shape without heat | loses its shape without heat |
| calcium oxide | Ca17O17 | bends but holds | bends but holds | bends but holds | rearranges | rearranges |
| silicon | H46Si44 | holds its shape | holds its shape | holds its shape | holds its shape | holds its shape |
| lithium fluoride | Li18F18 | bends but holds | rearranges | bends but holds | loses its order | loses its order |
| silicon | H36Si30 | holds its shape | holds its shape | holds its shape | holds its shape | holds its shape |
| potassium bromide | K16Br16 | bends but holds | bends but holds | rearranges | loses its order and draws into a ball | loses its order and draws into a ball |
| silver | Ag34 | loses its shape without heat | loses its shape without heat | loses its shape without heat | loses its shape without heat | loses its shape without heat |
| silver | Ag38 | bends but holds | bends but holds | bends but holds | rearranges | loses its order and draws into a ball |


Octopus cut from germanium, Ge17H28, heated, 1.5 ps at each temperature

temperature (K)	bonds left from before heating	pieces	outcome
300	100%	1	holds its shape
700	100%	1	holds its shape
1100	100%	1	holds its shape
1600	100%	1	holds its shape
2200	100%	1	holds its shape